## Calculated bond dissociation enthalpies (isolated molecules, 298.15 K, machine-learned potential, ±0.02 eV)

### CS(=O)(=O)c1ccc(CO)nc1

bond: radicals formed | bond dissociation enthalpy (eV)
C-S: [CH3] + O=[S](=O)c1ccc(CO)nc1 | 3.138
C-H: CS(=O)(=O)c1ccc([CH]O)nc1 + [H] | 3.390
C-S: C[S](=O)=O + OCc1cc[c]cn1 | 3.577
C-O: [CH2]c1ccc(S(C)(=O)=O)cn1 + [OH] | 3.646
C-C: CS(=O)(=O)c1cc[c]nc1 + [CH2]O | 4.257
C-H: [CH2]S(=O)(=O)c1ccc(CO)nc1 + [H] | 4.526
O-H: CS(=O)(=O)c1ccc(C[O])nc1 + [H] | 4.609
C-H: CS(=O)(=O)c1[c]nc(CO)cc1 + [H] | 4.752
C-H: CS(=O)(=O)c1c[c]c(CO)nc1 + [H] | 4.937
C-H: CS(=O)(=O)c1[c]cc(CO)nc1 + [H] | 4.948

### CS(=O)(=O)c1ccc(Cl)cn1

C-S: [CH3] + O=[S](=O)c1ccc(Cl)cn1 | 3.181
C-S: C[S](=O)=O + Clc1cc[c]nc1 | 3.326
C-Cl: CS(=O)(=O)c1cc[c]cn1 + [Cl] | 4.183
C-H: [CH2]S(=O)(=O)c1ccc(Cl)cn1 + [H] | 4.544
C-H: CS(=O)(=O)c1ccc(Cl)[c]n1 + [H] | 4.767
C-H: CS(=O)(=O)c1c[c]c(Cl)cn1 + [H] | 4.961
C-H: CS(=O)(=O)c1[c]cc(Cl)cn1 + [H] | 5.026

### CS(=O)(=O)c1ccc(O)nc1

C-S: [CH3] + O=[S](=O)c1ccc(O)nc1 | 3.131
C-S: C[S](=O)=O + Oc1cc[c]cn1 | 3.655
O-H: CS(=O)(=O)c1ccc([O])nc1 + [H] | 4.353
C-H: [CH2]S(=O)(=O)c1ccc(O)nc1 + [H] | 4.520
C-H: CS(=O)(=O)c1[c]nc(O)cc1 + [H] | 4.768
C-H: CS(=O)(=O)c1[c]cc(O)nc1 + [H] | 4.959
C-H: CS(=O)(=O)c1c[c]c(O)nc1 + [H] | 5.006
C-O: CS(=O)(=O)c1cc[c]nc1 + [OH] | 5.051

### CS(=O)(=O)c1ccc(S)nc1

C-S: [CH3] + O=[S](=O)c1ccc(S)nc1 | 3.131
C-S: C[S](=O)=O + Sc1cc[c]cn1 | 3.605
C-S: CS(=O)(=O)c1cc[c]nc1 + [SH] | 3.724
S-H: CS(=O)(=O)c1ccc([S])nc1 + [H] | 3.821
C-H: [CH2]S(=O)(=O)c1ccc(S)nc1 + [H] | 4.519
C-H: CS(=O)(=O)c1[c]nc(S)cc1 + [H] | 4.731
C-H: CS(=O)(=O)c1[c]cc(S)nc1 + [H] | 4.946
C-H: CS(=O)(=O)c1c[c]c(S)nc1 + [H] | 4.947

### CSc1ccc(Br)cn1

C-S: [CH3] + [S]c1ccc(Br)cn1 | 3.201
C-Br: CSc1cc[c]cn1 + [Br] | 3.575
C-S: C[S] + Brc1cc[c]nc1 | 3.688
C-H: [CH2]Sc1ccc(Br)cn1 + [H] | 4.111
C-H: CSc1ccc(Br)[c]n1 + [H] | 4.720
C-H: CSc1[c]cc(Br)cn1 + [H] | 4.920
C-H: CSc1c[c]c(Br)cn1 + [H] | 4.922

### CSc1ccc(Br)nc1

C-S: [CH3] + [S]c1ccc(Br)nc1 | 2.935
C-Br: CSc1cc[c]nc1 + [Br] | 3.379
C-S: C[S] + Brc1cc[c]cn1 | 3.781
C-H: [CH2]Sc1ccc(Br)nc1 + [H] | 4.095
C-H: CSc1[c]nc(Br)cc1 + [H] | 4.653
C-H: CSc1[c]cc(Br)nc1 + [H] | 4.865
C-H: CSc1c[c]c(Br)nc1 + [H] | 4.951